Reaction energies (calculated, isolated molecules, 298.15 K, ±0.03 eV)

{"reaction": "CN(CO)C1CCCC1 + ClCl = CN(CO)C1CCC(Cl)C1 + Cl", "heat_of_reaction_ev": -1.377, "delta_g_ev": -1.319}
{"reaction": "CN(CO)C1CCCC1 = CN(C=O)C1CCCC1 + [H][H]", "heat_of_reaction_ev": 0.022, "delta_g_ev": -0.348}
{"reaction": "CN(CO)c1cnc[nH]1 + ClCl = CN(c1cnc[nH]1)C(O)Cl + Cl", "heat_of_reaction_ev": -1.478, "delta_g_ev": -1.459}
{"reaction": "CN(CO)c1cnc[nH]1 + ClCl = CN(CO)c1cnc(Cl)[nH]1 + Cl", "heat_of_reaction_ev": -1.203, "delta_g_ev": -1.185}